Computed enthalpies of homolysis (isolated molecules, 298.15 K, ±1.9 kJ/mol)

CC(CCN)C(C)(C)C:

bond	radicals formed	enthalpy of homolysis (kJ/mol)
C-C	[CH3] + CC(C)(C)[CH]CCN	357.2
C-C	C[CH]C(C)(C)C + [CH2]CN	356.3
C-C	[CH2]C(C)C(C)(C)C + [CH2]N	335.5
C-N	[CH2]CC(C)C(C)(C)C + [NH2]	353.4
C-C	C[CH]CCN + C[C](C)C	339.3
C-C	C[C](C)C(C)CCN + [CH3]	353.0
C-H	[CH2]C(CCN)C(C)(C)C + [H]	419.2
C-H	C[C](CCN)C(C)(C)C + [H]	401.1
C-H	CC([CH]CN)C(C)(C)C + [H]	408.2
C-H	CC(C[CH]N)C(C)(C)C + [H]	381.2
N-H	CC(CC[NH])C(C)(C)C + [H]	415.4
C-H	[CH2]C(C)(C)C(C)CCN + [H]	425.4

CN=C(CCCl)OC:

bond	radicals formed	enthalpy of homolysis (kJ/mol)
C-N	[CH3] + COC(=[N])CCCl	331.7
C-C	CN=[C]OC + [CH2]CCl	387.7
C-C	[CH2]C(=NC)OC + [CH2]Cl	340.2
C-Cl	[CH2]CC(=NC)OC + [Cl]	356.0
C-O	CN=[C]CCCl + C[O]	395.9
C-O	CN=C([O])CCCl + [CH3]	302.8
C-H	[CH2]N=C(CCCl)OC + [H]	374.6
C-H	CN=C([CH]CCl)OC + [H]	389.7
C-H	CN=C(C[CH]Cl)OC + [H]	410.7
C-H	[CH2]OC(CCCl)=NC + [H]	414.5

N#CCCO:

bond	radicals formed	enthalpy of homolysis (kJ/mol)
C-C	[C]#N + [CH2]CO	508.2
C-C	[CH2]C#N + [CH2]O	337.3
C-O	[CH2]CC#N + [OH]	400.0
C-H	N#C[CH]CO + [H]	396.7
C-H	N#CC[CH]O + [H]	403.6
O-H	N#CCC[O] + [H]	445.3

C=CC=CC(=C)C1CO1:

bond	radicals formed	enthalpy of homolysis (kJ/mol)
C-C	[CH]=C + [CH]=CC(=C)C1CO1	488.0
C-C	[CH]=CC=C + C=[C]C1CO1	484.9
C-C	C=[C]C=CC=C + [CH]1CO1	387.4
C-H	[CH]=CC=CC(=C)C1CO1 + [H]	468.0
C-H	C=[C]C=CC(=C)C1CO1 + [H]	405.9
C-H	C=C[C]=CC(=C)C1CO1 + [H]	429.3
C-H	C=CC=[C]C(=C)C1CO1 + [H]	435.5
C-H	[CH]=C(C=CC=C)C1CO1 + [H]	473.9
C-H	C=CC=CC(=C)[C]1CO1 + [H]	400.7
C-H	C=CC=CC(=C)C1[CH]O1 + [H]	435.5

COC1C=C1:

bond	radicals formed	enthalpy of homolysis (kJ/mol)
C-O	[CH3] + [O]C1C=C1	305.8
C-O	C[O] + [CH]1C=C1	377.4
C-H	[CH2]OC1C=C1 + [H]	401.3
C-H	CO[C]1C=C1 + [H]	421.4
C-H	COC1[C]=C1 + [H]	446.0

NCCN=CCS:

bond	radicals formed	enthalpy of homolysis (kJ/mol)
C-N	[NH2] + [CH2]CN=CCS	364.2
C-C	[CH2]N + [CH2]N=CCS	299.6
C-N	[CH2]CN + [N]=CCS	324.6
C-C	[CH]=NCCN + [CH2]S	353.1
C-S	[CH2]C=NCCN + [SH]	266.3
N-H	[NH]CCN=CCS + [H]	419.1
C-H	N[CH]CN=CCS + [H]	388.2
C-H	NC[CH]N=CCS + [H]	362.8
C-H	NCCN=[C]CS + [H]	407.1
C-H	NCCN=C[CH]S + [H]	351.6
S-H	NCCN=CC[S] + [H]	368.3